Computed bond strengths (isolated molecules, 298.15 K, some bonds left out, ±0.5 kcal/mol)

CCN1CC(N)CC1=O

bond  radicals formed                            bond dissociation enthalpy (kcal/mol)
C-H   [CH2]CN1CC(N)CC1=O + hydrogen atom, [H]    102.0
N-H   CCN1CC([NH])CC1=O + hydrogen atom, [H]     100.4
C-H   CCN1CC(N)[CH]C1=O + hydrogen atom, [H]     95.9
C-N   ethyl radical, [CH2]C + NC1C[N]C(=O)C1     94.4
C-H   C[CH]N1CC(N)CC1=O + hydrogen atom, [H]     92.6
C-H   CCN1[CH]C(N)CC1=O + hydrogen atom, [H]     92.4
C-H   CCN1C[C](N)CC1=O + hydrogen atom, [H]      91.4
C-N   CCN1C[CH]CC1=O + amino radical, [NH2]      84.8
C-C   methyl radical, [CH3] + [CH2]N1CC(N)CC1=O  82.6

CNc1[nH]cnc1C

bond  radicals formed                          bond dissociation enthalpy (kcal/mol)
C-H   CNc1[nH][c]nc1C + hydrogen atom, [H]     115.4
C-C   CNc1[c]nc[nH]1 + methyl radical, [CH3]   109.3
C-N   C[NH] + Cc1[c][nH]cn1                    104.6
C-H   [CH2]c1nc[nH]c1NC + hydrogen atom, [H]   90.2
N-H   CNC1=C(C)N=C[N]1 + hydrogen atom, [H]    75.5
C-N   methyl radical, [CH3] + Cc1nc[nH]c1[NH]  59.3

C=CCSCC(C)=O

bond  radicals formed                        bond dissociation enthalpy (kcal/mol)
C-H   [CH]=CCSCC(C)=O + hydrogen atom, [H]   111.7
C-H   C=[C]CSCC(C)=O + hydrogen atom, [H]    109.2
C-H   [CH2]C(=O)CSCC=C + hydrogen atom, [H]  98.3
C-C   vinyl radical, [CH]=C + [CH2]SCC(C)=O  95.5
C-H   C=CCS[CH]C(C)=O + hydrogen atom, [H]   86.1
C-C   C=CCSC[C]=O + methyl radical, [CH3]    85.8
C-H   C=C[CH]SCC(C)=O + hydrogen atom, [H]   84.1
C-C   [CH2]SCC=C + acetyl radical, C[C]=O    77.5
C-S   C=CC[S] + [CH2]C(C)=O                  70.5
C-S   allyl radical, [CH2]C=C + CC(=O)C[S]   62.5

C=CCNCO

bond  radicals formed                      bond dissociation enthalpy (kcal/mol)
C-H   [CH]=CCNCO + hydrogen atom, [H]      111.0
C-H   C=[C]CNCO + hydrogen atom, [H]       108.3
O-H   C=CCNC[O] + hydrogen atom, [H]       104.9
N-H   C=CC[N]CO + hydrogen atom, [H]       96.6
C-H   C=CCN[CH]O + hydrogen atom, [H]      95.3
C-C   vinyl radical, [CH]=C + [CH2]NCO     92.5
C-O   [CH2]NCC=C + hydroxyl radical, [OH]  91.7
C-N   C=CC[NH] + [CH2]O                    85.1
C-H   C=C[CH]NCO + hydrogen atom, [H]      77.6
C-N   allyl radical, [CH2]C=C + [NH]CO     68.9

C#CC1CC(S)C(=O)O1

bond  radicals formed                             bond dissociation enthalpy (kcal/mol)
C-H   [C]#CC1CC(S)C(=O)O1 + hydrogen atom, [H]    133.9
C-C   [C]#C + O=C1O[CH]CC1S                       120.6
C-H   C#CC1[CH]C(S)C(=O)O1 + hydrogen atom, [H]   100.2
S-H   C#CC1CC([S])C(=O)O1 + hydrogen atom, [H]    88.7
C-H   C#C[C]1CC(S)C(=O)O1 + hydrogen atom, [H]    86.5
C-H   C#CC1C[C](S)C(=O)O1 + hydrogen atom, [H]    84.2
C-S   C#CC1C[CH]C(=O)O1 + sulfanyl radical, [SH]  68.7

Cc1oc(C#N)cc1N

bond  radicals formed                          bond dissociation enthalpy (kcal/mol)
C-C   Cc1o[c]cc1N + [C]#N                      139.3
C-H   Cc1oc(C#N)[c]c1N + hydrogen atom, [H]    120.9
C-C   methyl radical, [CH3] + N#Cc1cc(N)[c]o1  114.5
C-N   Cc1[c]cc(C#N)o1 + amino radical, [NH2]   107.4
N-H   Cc1oc(C#N)cc1[NH] + hydrogen atom, [H]   87.0
C-H   [CH2]c1oc(C#N)cc1N + hydrogen atom, [H]  82.8

FC(F)n1ncnn1

bond  radicals formed                      bond dissociation enthalpy (kcal/mol)
C-H   FC(F)n1n[c]nn1 + hydrogen atom, [H]  122.1
C-F   fluorine atom, [F] + F[CH]n1ncnn1    117.6
C-H   F[C](F)n1ncnn1 + hydrogen atom, [H]  106.9
C-N   F[CH]F + C1=N[N]N=N1                 101.2

Fc1ncncn1

bond  radicals formed                   bond dissociation enthalpy (kcal/mol)
C-F   fluorine atom, [F] + [c]1ncncn1   129.3
C-H   Fc1n[c]ncn1 + hydrogen atom, [H]  109.5